## Electron affinities of radicals (calculated, isolated molecules, 298.15 K, ±2 kJ/mol)

radical: anion; electron affinity (kJ/mol)
O=C1[CH]C(S)CN1: O=C1[CH-]C(S)CN1; 186
O=C1[CH]C(S)CN1C1CC1: O=C1[CH-]C(S)CN1C1CC1; 190
O=C1[CH]C(O)CN1c1ccccc1: O=C1[CH-]C(O)CN1c1ccccc1; 227
O=C1CC([S])CN1C1CC1: O=C1CC([S-])CN1C1CC1; 247
O=C1CC([S])CN1: O=C1CC([S-])CN1; 249
[O]C1CC(=O)N(c2ccccc2)C1: O=C1CC([O-])CN1c1ccccc1; 258
O=C1CC(S)C[N]1: O=C1CC(S)C[N-]1; 279